# Reaction enthalpies from bond strengths (calculated, isolated molecules, 298.15 K, bond dissociation enthalpies in kcal/mol, from a machine-learned potential, ±0.5 kcal/mol)

CC(=O)NC(F)CCO + C (methane) -> CC(F)CCO + CC(N)=O (acetamide)
Broken: C-N in CC(=O)NC(F)CCO 102.9, C-H in C (methane) 104.7
Formed: C-C in CC(F)CCO 93.0, N-H in CC(N)=O (acetamide) 111.6
ΔH = 207.6 - 204.6 = 3.0 kcal/mol

CC(=O)NCC(C)F + Br (hydrogen bromide) -> CC(=O)NCC(F)Br + C (methane)
Broken: C-C in CC(=O)NCC(C)F 94.1, Br-H in Br (hydrogen bromide) 87.2
Formed: C-Br in CC(=O)NCC(F)Br 71.6, C-H in C (methane) 104.7
ΔH = 181.3 - 176.3 = 5.0 kcal/mol